Proton affinity by substituent, computed (gas phase, 298.15 K, machine-learned potential, ±0.6 kcal/mol)

substituent	molecule	product	proton affinity (kcal/mol)
methylsulfonyl	CS(=O)(=O)c1cccnc1P(=O)(O)O	CS(=O)(=O)c1ccc[nH+]c1P(=O)(O)O	213.7
fluoro	O=P(O)(O)c1ncccc1F	O=P(O)(O)c1[nH+]cccc1F	217.8
hydroxy	O=P(O)(O)c1ncccc1O	O=P(O)(O)c1[nH+]cccc1O	218.6
mercapto	O=P(O)(O)c1ncccc1S	O=P(O)(O)c1[nH+]cccc1S	218.8
H	2-phosphonopyridine, O=P(O)(O)c1ccccn1	O=P(O)(O)c1cccc[nH+]1	221.8
vinyl	C=Cc1cccnc1P(=O)(O)O	C=Cc1ccc[nH+]c1P(=O)(O)O	223.6
ethyl	CCc1cccnc1P(=O)(O)O	CCc1ccc[nH+]c1P(=O)(O)O	224.8
dimethylamino	CN(C)c1cccnc1P(=O)(O)O	CN(C)c1ccc[nH+]c1P(=O)(O)O	225.1

substituent	molecule	product	proton affinity (kcal/mol)
difluoromethyl	C=C(C)CC(C)OC(=O)CC(F)F	C=C(C)CC(C)OC(=[OH+])CC(F)F	202.3
4-cyanophenyl	C=C(C)CC(C)OC(=O)Cc1ccc(C#N)cc1	C=C(C)CC(C)OC(=[OH+])Cc1ccc(C#N)cc1	203.0
bromo	C=C(C)CC(C)OC(=O)CBr	C=C(C)CC(C)OC(=[OH+])CBr	203.8
H	C=C(C)CC(C)OC(C)=O	C=C(C)CC(C)OC(C)=[OH+]	204.0
fluoromethyl	C=C(C)CC(C)OC(=O)CCF	C=C(C)CC(C)OC(=[OH+])CCF	205.3
cyclobutyl	C=C(C)CC(C)OC(=O)CC1CCC1	C=C(C)CC(C)OC(=[OH+])CC1CCC1	206.8
4-chlorophenyl	C=C(C)CC(C)OC(=O)Cc1ccc(Cl)cc1	C=C(C)CC(C)OC(=[OH+])Cc1ccc(Cl)cc1	208.1
propargyl	C#CCCC(=O)OC(C)CC(=C)C	C#CCCC(=[OH+])OC(C)CC(=C)C	208.7